Computed deprotonation enthalpies (gas phase, 298.15 K, ±0.02 eV)

CCC=NCC(=O)OC

ion formed: atom; deprotonation enthalpy (eV)
CCC=N[CH-]C(=O)OC: C; 15.539

OCCc1c[nH]cn1

OCCc1c[n-]cn1: N; 14.826
[O-]CCc1c[nH]cn1: O; 16.304